## Reaction energies, computed (isolated molecules, 298.15 K, machine-learned potential, ±0.8 kcal/mol)

| reaction | type | ΔH (kcal/mol) | ΔG (kcal/mol) | log10 K |
| --- | --- | --- | --- | --- |
| CC(=O)c1ccnc(-c2ccccc2)c1 + chlorine, ClCl = CC(=O)c1ccnc(-c2ccccc2Cl)c1 + hydrogen chloride, Cl | chlorination of the aromatic ring | -27.4 | -26.7 | 19.6 |
| CC(=O)c1ccnc(Br)c1 + hydrogen chloride, Cl = CC(=O)c1ccnc(Cl)c1 + hydrogen bromide, Br | exchange of bromine for chlorine | 0.6 | 0.6 | -0.4 |
| CC(=O)c1ccnc(C#N)c1 + nitric acid, O[N+](=O)[O-] = CC(=O)c1ccnc(C#N)c1[N+](=O)[O-] + water, O | nitration of the aromatic ring with nitric acid | -17.1 | -15.9 | 11.6 |
| CC(=O)c1ccnc(C(=O)O)c1 + chlorine, ClCl = CC(=O)c1cc(C(=O)O)ncc1Cl + hydrogen chloride, Cl | chlorination of the aromatic ring | -23.1 | -22.7 | 16.6 |
| CC(=O)c1ccnc(C(C)(C)C)c1 + hydrogen, [H][H] = CC(O)c1ccnc(C(C)(C)C)c1 | hydrogenation of the C=O bond | -13.5 | -4.7 | 3.4 |
| CC(=O)c1ccnc(C(F)(F)F)c1 + nitric acid, O[N+](=O)[O-] = CC(=O)c1cc([N+](=O)[O-])nc(C(F)(F)F)c1 + water, O | nitration of the aromatic ring with nitric acid | -25.8 | -24.4 | 17.9 |
| CC(=O)c1ccnc(C(N)=O)c1 + methylamine, CN = CN=C(C)c1ccnc(C(N)=O)c1 + water, O | imine formation with methylamine | -1.5 | -0.3 | 0.2 |
| CC(=O)c1ccnc(C2CC2)c1 + chlorine, ClCl = CC(=O)c1cc(C2CC2)ncc1Cl + hydrogen chloride, Cl | chlorination of the aromatic ring | -23.5 | -22.9 | 16.8 |
| CC(=O)c1ccnc(CN)c1 + nitric acid, O[N+](=O)[O-] = CC(=O)c1cc(CN)nc([N+](=O)[O-])c1 + water, O | nitration of the aromatic ring with nitric acid | -28.3 | -26.8 | 19.7 |
| CC(=O)c1ccnc(Cc2ccccc2)c1 + chlorine, ClCl = CC(=O)c1cc(Cl)nc(Cc2ccccc2)c1 + hydrogen chloride, Cl | chlorination of the aromatic ring | -30.1 | -29.3 | 21.5 |
| CC(=O)c1ccnc(N(C)C)c1 + hydrogen cyanide, C#N = CN(C)c1cc(C(C)(O)C#N)ccn1 | addition of hydrogen cyanide to the carbonyl group | -9.0 | 2.4 | -1.8 |
| CC(=O)c1ccnc(N)c1 + nitric acid, O[N+](=O)[O-] = CC(=O)c1cc(N)ncc1[N+](=O)[O-] + water, O | nitration of the aromatic ring with nitric acid | -25.4 | -24.3 | 17.8 |